Geometry (calculated, gas phase, Å, at the energy minimum)

20
C7H8N2O3
N -1.5098 -2.3621 -2.2756
H 1.6814 1.8038 2.5837
C 0.8133 0.9147 0.8408
C 1.6377 1.9834 1.5101
C 1.4227 -0.1193 0.1344
O -2.5239 -2.8794 -2.7108
H -2.4839 -2.1371 -0.6076
H 2.6612 1.9478 1.1281
C -0.7125 -1.0860 -0.3615
O -0.5035 -2.0925 -2.8948
H 2.5011 -0.1434 0.0479
C 0.6736 -1.1313 -0.4522
C -1.3384 -0.0517 0.3298
H 1.1524 -1.9364 -0.9858
H 1.0193 3.4789 0.4372
O 1.0826 3.2804 1.3737
H -2.4185 -0.0217 0.3916
C -0.5768 0.9359 0.9373
H -1.0601 1.7401 1.4739
N -1.5180 -2.1241 -0.9003
SMILES: O=[N+]([O-])Nc1ccc(CO)cc1

23
C7H11NO4
H -0.9132 2.0184 0.4413
H -0.9637 -3.9744 -0.3939
H 1.6322 -0.9103 -0.2942
O -2.2883 0.3095 1.4062
H 1.5795 4.0544 -0.8737
H -2.1226 -2.3182 -1.4762
O 2.2151 1.7724 0.3117
H 0.4436 -3.4507 -1.3279
C -1.3440 -0.3276 1.0381
C 0.5502 -0.8301 -0.2749
O -1.2803 -2.5554 -1.8716
H 0.6431 0.1037 1.6556
C 1.1174 2.2913 0.2095
C -0.1319 -2.1011 0.2159
C 0.0497 0.1879 0.7380
C -0.4771 -3.1119 -0.8549
H 0.4406 -2.5862 1.0094
N -0.0255 1.5583 0.3196
H -0.0975 4.0233 -0.2873
H 1.2465 4.3122 0.8333
O -1.3875 -1.6521 0.7968
H 0.1820 -0.5761 -1.2686
C 0.9315 3.7629 -0.0520
SMILES: CC(=O)N[C@@H]1C[C@H](CO)OC1=O

16
C6H7BrO2
C 1.7340 -1.1476 -1.5810
C 1.0015 0.2176 0.4157
H 0.7031 -1.1784 -1.9021
H -3.2002 0.0515 0.2428
H -1.2693 0.0850 1.9873
C 1.9331 -0.4362 -0.2932
Br 2.3289 -2.9963 -1.3639
H 2.3658 -0.7366 -2.3628
H -0.9916 1.7724 1.5712
C -0.4279 0.3606 0.0505
C -2.7721 0.9369 0.7361
C -1.3362 0.8164 1.1753
H 2.9382 -0.4794 0.1094
O -0.8691 0.1434 -1.0615
H 1.2929 0.6603 1.3599
O -3.4313 1.9304 0.9164
SMILES: O=CCC(=O)/C=C\CBr

16
C4H7BrF2O2
Br 1.6070 -1.4116 0.3563
C 0.1463 -0.0731 -0.2455
C 1.0770 0.3793 -2.3624
H 1.5730 1.2191 -2.8351
C -0.3271 0.6463 1.0038
H -0.0238 -0.8425 2.5837
H -1.1540 1.2914 0.7037
O 0.7120 0.8405 -1.0592
H 1.7620 -0.4629 -2.2768
H 0.1963 0.0897 -2.9279
F -1.3866 0.5219 3.0750
H 0.4874 1.2643 1.3733
H -1.2886 -1.3286 -0.2697
O -0.8117 -0.7860 -0.9069
C -0.8020 -0.2422 2.1233
F -1.7672 -1.1057 1.6644
SMILES: CO[C@@](O)(Br)CC(F)F